**Calculated acidities of N#CC(O)(O)CCO (isolated molecules, 298.15 K, ±0.5 kcal/mol)**

ion formed	atom	deprotonation enthalpy (kcal/mol)
N#CC([O-])(O)CCO	O	338.4